**Conformers of C#CCC/C(=N\O)c1ccc([N+](=O)[O-])cc1 (computed, gas phase, atoms numbered as in the SMILES, hydrogens last, from a machine-learned potential, ±0.4 kJ/mol)**

conformer: shape | relative energy (kJ/mol)
1: C2-C3-C4-C5 63°; C3-C4-C5-N6 74°; C5-N6-O7-H22 180°; C4-C5-C8-C9 -160°; C10-C11-N12-O13 -1° | 0.0
2: C2-C3-C4-C5 177°; C3-C4-C5-N6 82°; C5-N6-O7-H22 179°; C4-C5-C8-C9 -162°; C10-C11-N12-O13 0° | 0.8
3: C2-C3-C4-C5 -61°; C3-C4-C5-N6 -78°; C5-N6-O7-H22 -177°; C4-C5-C8-C9 33°; C10-C11-N12-O13 180° | 2.1
4: C2-C3-C4-C5 -58°; C3-C4-C5-N6 117°; C5-N6-O7-H22 180°; C4-C5-C8-C9 152°; C10-C11-N12-O13 -178° | 5.1